## Conformers, calculated (isolated molecules, atoms numbered as in the SMILES, hydrogens last, ±0.1 kcal/mol)

### N#Cc1ccc([C@H](O)/C=C\C2CCC2)cc1

conformer: shape | ΔE (kcal/mol)
- 1: C5-C6-C7-O8 5°; C6-C7-O8-H20 -171°; C6-C7-C9-C10 -113°; C9-C10-C11-C12 -140° | 0.00
- 2: C5-C6-C7-O8 -177°; C6-C7-O8-H20 -174°; C6-C7-C9-C10 -109°; C9-C10-C11-C12 -138° | 0.00
- 3: C5-C6-C7-O8 6°; C6-C7-O8-H20 -173°; C6-C7-C9-C10 -110°; C9-C10-C11-C12 -142° | 1.06
- 4: C5-C6-C7-O8 -114°; C6-C7-O8-H20 54°; C6-C7-C9-C10 -61°; C9-C10-C11-C12 -152° | 1.11

### N#Cc1ccc([C@H](O)/C=C\CN)cc1

- 1: C5-C6-C7-O8 -177°; C6-C7-O8-H18 -179°; C6-C7-C9-C10 -163°; C9-C10-C11-N12 -68°; C10-C11-N12-H23 -62°; hydrogen bond O8-H···N12 1.93 Å | 0.00
- 2: C5-C6-C7-O8 -163°; C6-C7-O8-H18 -172°; C6-C7-C9-C10 129°; C9-C10-C11-N12 54°; C10-C11-N12-H23 175°; hydrogen bond O8-H···N12 1.82 Å | 0.55
- 3: C5-C6-C7-O8 141°; C6-C7-O8-H18 -65°; C6-C7-C9-C10 97°; C9-C10-C11-N12 -34°; C10-C11-N12-H23 -58°; hydrogen bond O8-H···N12 1.83 Å | 1.04
- 4: C5-C6-C7-O8 -170°; C6-C7-O8-H18 -174°; C6-C7-C9-C10 -113°; C9-C10-C11-N12 88°; C10-C11-N12-H23 172° | 2.69

### N#Cc1ccc([C@H](O)/C=C/c2ccccc2)cc1

- 1: C5-C6-C7-O8 7°; C6-C7-O8-H22 -173°; C6-C7-C9-C10 -120°; C9-C10-C11-C12 -9° | 0.00
- 2: C5-C6-C7-O8 -177°; C6-C7-O8-H22 -173°; C6-C7-C9-C10 -122°; C9-C10-C11-C12 -4° | 0.01
- 3: C5-C6-C7-O8 -129°; C6-C7-O8-H22 55°; C6-C7-C9-C10 122°; C9-C10-C11-C12 14° | 1.01
- 4: C5-C6-C7-O8 -150°; C6-C7-O8-H22 57°; C6-C7-C9-C10 -114°; C9-C10-C11-C12 -14° | 1.25
- 5: C5-C6-C7-O8 -145°; C6-C7-O8-H22 -179°; C6-C7-C9-C10 111°; C9-C10-C11-C12 -170° | 1.48

### N#Cc1ccc([C@H](O)/C=C\c2cccs2)cc1

- 1: C5-C6-C7-O8 6°; C6-C7-O8-H21 -177°; C6-C7-C9-C10 -111°; C9-C10-C11-C12 -174° | 0.00
- 2: C5-C6-C7-O8 11°; C6-C7-O8-H21 -136°; C6-C7-C9-C10 -149°; C9-C10-C11-C12 -25° | 0.80
- 3: C5-C6-C7-O8 11°; C6-C7-O8-H21 -164°; C6-C7-C9-C10 -127°; C9-C10-C11-C12 -41° | 1.16
- 4: C5-C6-C7-O8 -149°; C6-C7-O8-H21 55°; C6-C7-C9-C10 -142°; C9-C10-C11-C12 -34° | 1.18
- 5: C5-C6-C7-O8 20°; C6-C7-O8-H21 -176°; C6-C7-C9-C10 -122°; C9-C10-C11-C12 -90° | 1.99